Calculated conformers of C(#C[C@]12CCCC[C@H]1CCNCC2)c1ccccn1 (gas phase, atoms numbered as in the SMILES, hydrogens last, ±0.004 eV)

| conformer | shape | energy above the lowest (eV) |
| --- | --- | --- |
| 1 | C2 on C3 axial; C13 on C3 equatorial; C9 on C8 axial | 0.000 |
| 2 | C2 on C3 axial; C13 on C3 equatorial; C9 on C8 axial | 0.124 |
| 3 | differs in other angles | 0.187 |
| 4 | differs in other angles | 0.209 |
| 5 | differs in other angles | 0.273 |